**Computed proton affinities (isolated molecules, 298.15 K, ±0.6 kcal/mol)**

Cc1ccc(C(C)C)cc1COC1CCCC1

ion formed: atom | proton affinity (kcal/mol)
Cc1ccc(C(C)C)cc1C[OH+]C1CCCC1: O | 208.1

O=C(O)CC(=O)CCc1ccccc1

O=C(O)CC(=[OH+])CCc1ccccc1: O | 210.0

COC(=O)CC=Cc1cccc(C(C)C)c1

COC(=[OH+])CC=Cc1cccc(C(C)C)c1: O | 206.0
C[OH+]C(=O)CC=Cc1cccc(C(C)C)c1: O | 190.9

CCCC(O)CF

CCCC([OH2+])CF: O | 187.9